Calculated conformers of OC[C@H]1CC[C@H](CCl)CC1 (isolated molecules, atoms numbered as in the SMILES, hydrogens last, ±0.4 kJ/mol):

| conformer | shape | ΔE (kJ/mol) |
| --- | --- | --- |
| 1 | H11-O1-C2-C3 179°; O1-C2-C3-C4 175°; C5-C6-C7-Cl8 65°; C2 on C3 equatorial; C7 on C6 equatorial | 0.0 |
| 2 | H11-O1-C2-C3 -65°; O1-C2-C3-C4 177°; C5-C6-C7-Cl8 64°; C2 on C3 equatorial; C7 on C6 equatorial | 0.8 |
| 3 | H11-O1-C2-C3 68°; O1-C2-C3-C4 174°; C5-C6-C7-Cl8 173°; C2 on C3 equatorial; C7 on C6 equatorial | 1.0 |
| 4 | H11-O1-C2-C3 -180°; O1-C2-C3-C4 -62°; C5-C6-C7-Cl8 64°; C2 on C3 equatorial; C7 on C6 equatorial | 1.7 |
| 5 | H11-O1-C2-C3 -180°; O1-C2-C3-C4 -62°; C5-C6-C7-Cl8 -63°; C2 on C3 equatorial; C7 on C6 equatorial | 2.6 |